## Deprotonation enthalpies, calculated (gas phase, 298.15 K, machine-learned potential, ±2 kJ/mol)

### COCC(=O)c1cccc(S)c1

ion formed,atom,deprotonation enthalpy (kJ/mol)
COCC(=O)c1cccc([S-])c1,S,1388
CO[CH-]C(=O)c1cccc(S)c1,C,1487

### NC(=O)CC(=O)OC(=O)Cc1ccc(F)cc1

ion formed,atom,deprotonation enthalpy (kJ/mol)
NC(=O)[CH-]C(=O)OC(=O)Cc1ccc(F)cc1,C,1369
NC(=O)CC(=O)OC(=O)[CH-]c1ccc(F)cc1,C,1382
[NH-]C(=O)CC(=O)OC(=O)Cc1ccc(F)cc1,N,1434

### CCCNc1cccc(C(C)=O)c1

ion formed,atom,deprotonation enthalpy (kJ/mol)
CCC[N-]c1cccc(C(C)=O)c1,N,1491
[CH2-]C(=O)c1cccc(NCCC)c1,C,1523